**Conformers (calculated, gas phase, atoms numbered as in the SMILES, hydrogens last, machine-learned potential, ±0.004 eV)**

CP(C)[C@@]1(/C=N/O)OCOCC[C@H](Oc2cn[nH]n2)[C@H]1C(F)F:

conformer: shape, ΔE (eV)
1: C1-P2-C4-C5 44°; P2-C4-C5-N6 98°; C5-N6-O7-H31 -179°; C12-C13-O14-C15 159°; C13-O14-C15-C16 -7°, 0.000
2: C1-P2-C4-C5 -156°; P2-C4-C5-N6 -30°; C5-N6-O7-H31 180°; C12-C13-O14-C15 72°; C13-O14-C15-C16 180°, 0.036
3: C1-P2-C4-C5 -178°; P2-C4-C5-N6 104°; C5-N6-O7-H31 180°; C12-C13-O14-C15 84°; C13-O14-C15-C16 174°, 0.069
4: C1-P2-C4-C5 52°; P2-C4-C5-N6 -99°; C5-N6-O7-H31 178°; C12-C13-O14-C15 81°; C13-O14-C15-C16 37°, 0.112
5: C1-P2-C4-C5 39°; P2-C4-C5-N6 91°; C5-N6-O7-H31 -179°; C12-C13-O14-C15 -61°; C13-O14-C15-C16 174°, 0.163

CP(C)[C@@]1(/C=N\O)OCOCC[C@@H](Oc2cn[nH]n2)[C@@H]1C(F)F:

1: C1-P2-C4-C5 -41°; P2-C4-C5-N6 -88°; C5-N6-O7-H31 -179°; C12-C13-O14-C15 -145°; C13-O14-C15-C16 -180°, 0.000
2: C1-P2-C4-C5 -67°; P2-C4-C5-N6 -127°; C5-N6-O7-H31 178°; C12-C13-O14-C15 -86°; C13-O14-C15-C16 -172°, 0.008
3: C1-P2-C4-C5 -68°; P2-C4-C5-N6 85°; C5-N6-O7-H31 179°; C12-C13-O14-C15 -75°; C13-O14-C15-C16 -179°, 0.121
4: C1-P2-C4-C5 168°; P2-C4-C5-N6 146°; C5-N6-O7-H31 175°; C12-C13-O14-C15 -84°; C13-O14-C15-C16 -175°, 0.129

CC(=O)NCOC(=O)c1cccc(S(C)(=O)=O)c1:

1: C1-C2-N4-C5 -175°; C2-N4-C5-O6 88°; N4-C5-O6-C7 68°; C5-O6-C7-O8 -1°; O6-C7-C9-C10 178°, 0.000
2: C1-C2-N4-C5 177°; C2-N4-C5-O6 -88°; N4-C5-O6-C7 -69°; C5-O6-C7-O8 0°; O6-C7-C9-C10 -3°, 0.001
3: C1-C2-N4-C5 -174°; C2-N4-C5-O6 89°; N4-C5-O6-C7 68°; C5-O6-C7-O8 0°; O6-C7-C9-C10 3°, 0.004
4: C1-C2-N4-C5 -172°; C2-N4-C5-O6 90°; N4-C5-O6-C7 69°; C5-O6-C7-O8 -1°; O6-C7-C9-C10 -178°, 0.010
5: C1-C2-N4-C5 175°; C2-N4-C5-O6 -84°; N4-C5-O6-C7 -174°; C5-O6-C7-O8 3°; O6-C7-C9-C10 9°, 0.122

C[Si](C)(C)C/C=C/C(N)=O:

1: C1-Si2-C5-C6 -62°; Si2-C5-C6-C7 102°; C6-C7-C8-N9 -179°; C7-C8-N9-H24 172°, 0.000
2: C1-Si2-C5-C6 55°; Si2-C5-C6-C7 99°; C6-C7-C8-N9 -20°; C7-C8-N9-H24 -171°, 0.061
3: C1-Si2-C5-C6 -180°; Si2-C5-C6-C7 0°; C6-C7-C8-N9 180°; C7-C8-N9-H24 179°, 0.148
4: C1-Si2-C5-C6 -65°; Si2-C5-C6-C7 5°; C6-C7-C8-N9 22°; C7-C8-N9-H24 24°, 0.193

C=CC=C=Cc1ccc([N+](=O)[O-])cc1:

1: C1-C2-C3-C4 180°; C4-C5-C6-C7 -178°; C8-C9-N10-O11 1°, 0.000
2: C1-C2-C3-C4 -9°; C4-C5-C6-C7 -2°; C8-C9-N10-O11 180°, 0.096
3: C1-C2-C3-C4 -2°; C4-C5-C6-C7 -179°; C8-C9-N10-O11 178°, 0.097

O=C(Cc1cncc2cncnc12)c1c[nH]nn1:

1: O1-C2-C3-C4 -11°; C2-C3-C4-C5 109°; O1-C2-C14-C15 1°, 0.000
2: O1-C2-C3-C4 -17°; C2-C3-C4-C5 113°; O1-C2-C14-C15 2°, 0.001
3: O1-C2-C3-C4 115°; C2-C3-C4-C5 -48°; O1-C2-C14-C15 -2°, 0.059
4: O1-C2-C3-C4 -139°; C2-C3-C4-C5 -134°; O1-C2-C14-C15 9°, 0.070